## Calculated electron affinities of radicals (isolated molecules, 298.15 K, from a machine-learned potential, ±0.6 kcal/mol)

radical: anion, electron affinity (kcal/mol)
- C=CC[N]C(=O)CC(C)(C)C: C=CC[N-]C(=O)CC(C)(C)C, 66.5
- C=CCNC(=O)[CH]C(C)(C)C: C=CCNC(=O)[CH-]C(C)(C)C, 37.5
- [NH]c1ccc(C2C=C(CO)C2)cc1: [NH-]c1ccc(C2C=C(CO)C2)cc1, 39.0
- Nc1ccc(C2C=C(C[O])C2)cc1: Nc1ccc(C2C=C(C[O-])C2)cc1, 47.8
- O=C([CH]Cc1ccccc1)CCc1ccccc1: O=C([CH-]Cc1ccccc1)CCc1ccccc1, 48.4
- O=[N+]([O-])NC(=S)[N]C(F)(F)F: O=[N+]([O-])NC(=S)[N-]C(F)(F)F, 92.5
- O=C([CH]C1CC1)C=CCC1CC1: O=C(C=CCC1CC1)[CH-]C1CC1, 41.6
- [CH2]C(=O)c1ccc(SC)c(C=C)c1C=Nc1cc(O)ncn1: C=Cc1c(SC)ccc(C([CH2-])=O)c1C=Nc1cc(O)ncn1, 56.8
- C=Cc1c(SC)ccc(C(C)=O)c1C=Nc1cc([O])ncn1: C=Cc1c(SC)ccc(C(C)=O)c1C=Nc1cc([O-])ncn1, 84.9
- [CH2]C(=O)Nc1ccc2cc(Cl)oc2c1: [CH2-]C(=O)Nc1ccc2cc(Cl)oc2c1, 47.6
- CC(=O)[N]c1ccc2cc(Cl)oc2c1: CC(=O)[N-]c1ccc2cc(Cl)oc2c1, 64.3